**Conformers (calculated, gas phase, atoms numbered as in the SMILES, hydrogens last, from a machine-learned potential, ±0.004 eV)**

NN[C@H]1COC[C@H](NC(=O)N[C@@]23CCC[C@@H]2CCC[C@H]3[N+](=O)[O-])C1

{"conformer": "1", "shape": "H25-N1-N2-C3 -151°; N1-N2-C3-C4 70°; C6-C7-N8-C9 161°; C7-N8-C9-O10 -8°; N8-C9-N11-C12 170°; N2 on C3 axial; N8 on C7 equatorial; N11 on C12 equatorial; C13 on C12 axial; C15 on C16 equatorial; N21 on C20 axial", "energy_above_the_lowest_ev": 0.000}
{"conformer": "2", "shape": "H25-N1-N2-C3 -92°; N1-N2-C3-C4 63°; C6-C7-N8-C9 83°; C7-N8-C9-O10 -7°; N8-C9-N11-C12 168°", "energy_above_the_lowest_ev": 0.113}
{"conformer": "3", "shape": "H25-N1-N2-C3 -30°; N1-N2-C3-C4 162°; C6-C7-N8-C9 64°; C7-N8-C9-O10 -9°; N8-C9-N11-C12 167°", "energy_above_the_lowest_ev": 0.187}
{"conformer": "4", "shape": "H25-N1-N2-C3 -86°; N1-N2-C3-C4 70°; C6-C7-N8-C9 68°; C7-N8-C9-O10 13°; N8-C9-N11-C12 170°; hydrogen bond N11-H···O22 2.03 Å", "energy_above_the_lowest_ev": 0.234}
{"conformer": "5", "shape": "H25-N1-N2-C3 30°; N1-N2-C3-C4 70°; C6-C7-N8-C9 81°; C7-N8-C9-O10 4°; N8-C9-N11-C12 -171°; N2 on C3 axial; N8 on C7 equatorial; N11 on C12 equatorial; C13 on C12 axial; C15 on C16 equatorial; N21 on C20 axial", "energy_above_the_lowest_ev": 0.239}

CSN1C[C@H](C#N)CC1=O

{"conformer": "1", "shape": "C1-S2-N3-C4 95°", "energy_above_the_lowest_ev": 0.000}
{"conformer": "2", "shape": "C1-S2-N3-C4 -109°", "energy_above_the_lowest_ev": 0.024}
{"conformer": "3", "shape": "C1-S2-N3-C4 103°", "energy_above_the_lowest_ev": 0.029}
{"conformer": "4", "shape": "C1-S2-N3-C4 -96°", "energy_above_the_lowest_ev": 0.040}

CP(C)C[C@](C)(F)c1nc(C(=O)C(F)(F)N(N)C#CCN)ns1

{"conformer": "1", "shape": "C1-P2-C4-C5 167°; P2-C4-C5-C6 177°; C4-C5-C8-N9 -57°; N9-C10-C11-O12 -165°; C10-C11-C13-F14 57°", "energy_above_the_lowest_ev": 0.000}
{"conformer": "2", "shape": "C1-P2-C4-C5 -99°; P2-C4-C5-C6 56°; C4-C5-C8-N9 -59°; N9-C10-C11-O12 -21°; C10-C11-C13-F14 70°", "energy_above_the_lowest_ev": 0.056}
{"conformer": "3", "shape": "C1-P2-C4-C5 -93°; P2-C4-C5-C6 -62°; C4-C5-C8-N9 -86°; N9-C10-C11-O12 -11°; C10-C11-C13-F14 -175°", "energy_above_the_lowest_ev": 0.098}
{"conformer": "4", "shape": "C1-P2-C4-C5 83°; P2-C4-C5-C6 54°; C4-C5-C8-N9 -56°; N9-C10-C11-O12 -158°; C10-C11-C13-F14 48°", "energy_above_the_lowest_ev": 0.159}
{"conformer": "5", "shape": "C1-P2-C4-C5 86°; P2-C4-C5-C6 60°; C4-C5-C8-N9 -65°; N9-C10-C11-O12 -154°; C10-C11-C13-F14 -78°", "energy_above_the_lowest_ev": 0.182}

CS(=O)(=O)C/C=C/[C@H]1CO1

{"conformer": "1", "shape": "C1-S2-C5-C6 -64°; S2-C5-C6-C7 120°; C6-C7-C8-C9 -69°", "energy_above_the_lowest_ev": 0.000}
{"conformer": "2", "shape": "C1-S2-C5-C6 -61°; S2-C5-C6-C7 -97°; C6-C7-C8-C9 -73°", "energy_above_the_lowest_ev": 0.008}
{"conformer": "3", "shape": "C1-S2-C5-C6 56°; S2-C5-C6-C7 83°; C6-C7-C8-C9 -70°", "energy_above_the_lowest_ev": 0.016}
{"conformer": "4", "shape": "C1-S2-C5-C6 -175°; S2-C5-C6-C7 -100°; C6-C7-C8-C9 -68°", "energy_above_the_lowest_ev": 0.027}
{"conformer": "5", "shape": "C1-S2-C5-C6 -66°; S2-C5-C6-C7 114°; C6-C7-C8-C9 35°", "energy_above_the_lowest_ev": 0.033}

CP(C)[C@H]1C=C1CN

{"conformer": "1", "shape": "C1-P2-C4-C5 -159°; C5-C6-C7-N8 1°; C6-C7-N8-H19 -58°", "energy_above_the_lowest_ev": 0.000}
{"conformer": "2", "shape": "C1-P2-C4-C5 -165°; C5-C6-C7-N8 119°; C6-C7-N8-H19 -53°", "energy_above_the_lowest_ev": 0.002}
{"conformer": "3", "shape": "C1-P2-C4-C5 -159°; C5-C6-C7-N8 -123°; C6-C7-N8-H19 -58°", "energy_above_the_lowest_ev": 0.022}
{"conformer": "4", "shape": "C1-P2-C4-C5 -38°; C5-C6-C7-N8 1°; C6-C7-N8-H19 -59°", "energy_above_the_lowest_ev": 0.037}
{"conformer": "5", "shape": "C1-P2-C4-C5 -161°; C5-C6-C7-N8 -2°; C6-C7-N8-H19 60°", "energy_above_the_lowest_ev": 0.041}

O=C(O)C[C@H]1CSCS1

{"conformer": "1", "shape": "O1-C2-O3-H10 0°; O1-C2-C4-C5 3°; C2-C4-C5-C6 70°", "energy_above_the_lowest_ev": 0.000}
{"conformer": "2", "shape": "O1-C2-O3-H10 -1°; O1-C2-C4-C5 -26°; C2-C4-C5-C6 172°", "energy_above_the_lowest_ev": 0.031}
{"conformer": "3", "shape": "O1-C2-O3-H10 1°; O1-C2-C4-C5 7°; C2-C4-C5-C6 69°", "energy_above_the_lowest_ev": 0.038}
{"conformer": "4", "shape": "O1-C2-O3-H10 -1°; O1-C2-C4-C5 -124°; C2-C4-C5-C6 63°", "energy_above_the_lowest_ev": 0.067}
{"conformer": "5", "shape": "O1-C2-O3-H10 0°; O1-C2-C4-C5 -96°; C2-C4-C5-C6 65°", "energy_above_the_lowest_ev": 0.074}